Reaction energies, calculated (gas phase, 298.15 K, ±3 kJ/mol)

{"reaction": "FC(F)(F)c1ccc(C(F)(F)F)[nH]1 + O[N+](=O)[O-] ⇌ O=[N+]([O-])c1cc(C(F)(F)F)[nH]c1C(F)(F)F + O", "delta_h_kj_per_mol": -100.2, "gibbs_energy_of_reaction_kj_per_mol": -94.4}
{"reaction": "FC(F)(F)c1ccc(C(F)(F)F)[nH]1 + ClCl ⇌ FC(F)(F)c1cc(Cl)c(C(F)(F)F)[nH]1 + Cl", "delta_h_kj_per_mol": -104.4, "gibbs_energy_of_reaction_kj_per_mol": -103.8}
{"reaction": "FC(F)(F)c1ccc(C(F)(F)F)[nH]1 + C ⇌ Cc1ccc(C(F)(F)F)[nH]1 + FC(F)F", "delta_h_kj_per_mol": 8.8, "gibbs_energy_of_reaction_kj_per_mol": -2.3}
{"reaction": "COC(=O)c1ccc(NC(C)=O)[nH]1 + O ⇌ CC(=O)O + COC(=O)c1ccc(N)[nH]1", "delta_h_kj_per_mol": 20.3, "gibbs_energy_of_reaction_kj_per_mol": 12.9}
{"reaction": "COC(=O)c1ccc(NC(C)=O)[nH]1 + ClCl ⇌ COC(=O)c1cc(Cl)c(NC(C)=O)[nH]1 + Cl", "delta_h_kj_per_mol": -117.8, "gibbs_energy_of_reaction_kj_per_mol": -116.0}
{"reaction": "COC(=O)c1ccc(NC(C)=O)[nH]1 + ClCl ⇌ COC(=O)c1[nH]c(NC(C)=O)cc1Cl + Cl", "delta_h_kj_per_mol": -107.1, "gibbs_energy_of_reaction_kj_per_mol": -105.0}
{"reaction": "COC(=O)c1ccc(NC(C)=O)[nH]1 + O ⇌ CC(=O)Nc1ccc(C(=O)O)[nH]1 + CO", "delta_h_kj_per_mol": 19.3, "gibbs_energy_of_reaction_kj_per_mol": 14.5}
{"reaction": "COC(=O)c1ccc(NC(C)=O)[nH]1 + C ⇌ CC(=O)Nc1ccc(C)[nH]1 + COC=O", "delta_h_kj_per_mol": 51.6, "gibbs_energy_of_reaction_kj_per_mol": 41.1}
{"reaction": "COC(=O)c1ccc(NC(C)=O)[nH]1 + ClCl ⇌ COC(=O)c1ccc(NC(=O)CCl)[nH]1 + Cl", "delta_h_kj_per_mol": -110.9, "gibbs_energy_of_reaction_kj_per_mol": -105.3}
{"reaction": "COC(=O)c1ccc(NC(C)=O)[nH]1 + ClCl ⇌ CC(=O)Nc1ccc(C(=O)OCCl)[nH]1 + Cl", "delta_h_kj_per_mol": -117.8, "gibbs_energy_of_reaction_kj_per_mol": -113.7}
{"reaction": "COC(=O)c1ccc(NC(C)=O)[nH]1 + O[N+](=O)[O-] ⇌ COC(=O)c1[nH]c(NC(C)=O)cc1[N+](=O)[O-] + O", "delta_h_kj_per_mol": -98.6, "gibbs_energy_of_reaction_kj_per_mol": -92.8}
{"reaction": "CC(C)CCCCCC(N)=O + O ⇌ CC(C)CCCCCC(=O)O + N", "delta_h_kj_per_mol": 1.7, "gibbs_energy_of_reaction_kj_per_mol": 3.6}
{"reaction": "CC(C)CCCCCC(N)=O + C ⇌ CCC + CCCCCCC(N)=O", "delta_h_kj_per_mol": 18.7, "gibbs_energy_of_reaction_kj_per_mol": 12.4}
{"reaction": "CC(C)CCCCCC(N)=O + ClCl ⇌ CC(C)C(Cl)CCCCC(N)=O + Cl", "delta_h_kj_per_mol": -132.1, "gibbs_energy_of_reaction_kj_per_mol": -126.8}
{"reaction": "CC(C)CCCCCC(N)=O + C ⇌ CCC(N)=O + CCCCC(C)C", "delta_h_kj_per_mol": 12.8, "gibbs_energy_of_reaction_kj_per_mol": -0.7}
{"reaction": "CC(C)CCCCCC(N)=O + ClCl ⇌ CC(C)(Cl)CCCCCC(N)=O + Cl", "delta_h_kj_per_mol": -143.1, "gibbs_energy_of_reaction_kj_per_mol": -133.3}
{"reaction": "COCCCN + C ⇌ CCCN + COC", "delta_h_kj_per_mol": 24.7, "gibbs_energy_of_reaction_kj_per_mol": 18.6}
{"reaction": "COCCCN + ClCl ⇌ COC(Cl)CCN + Cl", "delta_h_kj_per_mol": -148.8, "gibbs_energy_of_reaction_kj_per_mol": -145.4}
{"reaction": "COCCCN + C ⇌ CCCOC + CN", "delta_h_kj_per_mol": 19.5, "gibbs_energy_of_reaction_kj_per_mol": 11.9}
{"reaction": "COCCCN + ClCl ⇌ COCCC(N)Cl + Cl", "delta_h_kj_per_mol": -155.2, "gibbs_energy_of_reaction_kj_per_mol": -149.9}